Computed conformers (isolated molecules, atoms numbered as in the SMILES, hydrogens last, ±0.1 kcal/mol)

**CC(C)(C)CSc1ccc(S(C)(=O)=O)cc1**

| conformer | shape | relative energy (kcal/mol) |
| --- | --- | --- |
| 1 | C1-C2-C5-S6 -62°; C2-C5-S6-C7 177°; C5-S6-C7-C8 -175°; C9-C10-S11-C12 -89° | 0.00 |
| 2 | C1-C2-C5-S6 -60°; C2-C5-S6-C7 -177°; C5-S6-C7-C8 178°; C9-C10-S11-C12 -89° | 0.01 |
| 3 | C1-C2-C5-S6 -61°; C2-C5-S6-C7 86°; C5-S6-C7-C8 -139°; C9-C10-S11-C12 -88° | 0.37 |
| 4 | C1-C2-C5-S6 -178°; C2-C5-S6-C7 90°; C5-S6-C7-C8 49°; C9-C10-S11-C12 92° | 0.41 |
| 5 | C1-C2-C5-S6 62°; C2-C5-S6-C7 88°; C5-S6-C7-C8 46°; C9-C10-S11-C12 -90° | 0.51 |

**COCS(=O)(=O)c1cc(C)cc(Cl)c1**

| conformer | shape | relative energy (kcal/mol) |
| --- | --- | --- |
| 1 | C1-O2-C3-S4 -86°; O2-C3-S4-O5 -175°; C3-S4-C7-C8 -89° | 0.00 |
| 2 | C1-O2-C3-S4 86°; O2-C3-S4-O5 -52°; C3-S4-C7-C8 -91° | 0.03 |
| 3 | C1-O2-C3-S4 106°; O2-C3-S4-O5 -170°; C3-S4-C7-C8 92° | 1.88 |
| 4 | C1-O2-C3-S4 174°; O2-C3-S4-O5 -56°; C3-S4-C7-C8 -86° | 2.24 |
| 5 | C1-O2-C3-S4 -179°; O2-C3-S4-O5 55°; C3-S4-C7-C8 -92° | 2.29 |

**C=CCCN(C)/C=C/Cl**

| conformer | shape | relative energy (kcal/mol) |
| --- | --- | --- |
| 1 | C1-C2-C3-C4 -115°; C2-C3-C4-N5 -177°; C3-C4-N5-C6 -67°; C4-N5-C7-C8 -148° | 0.00 |
| 2 | C1-C2-C3-C4 -115°; C2-C3-C4-N5 -178°; C3-C4-N5-C6 68°; C4-N5-C7-C8 149° | 0.06 |
| 3 | C1-C2-C3-C4 -114°; C2-C3-C4-N5 -63°; C3-C4-N5-C6 -64°; C4-N5-C7-C8 -153° | 0.18 |
| 4 | C1-C2-C3-C4 -121°; C2-C3-C4-N5 66°; C3-C4-N5-C6 -82°; C4-N5-C7-C8 -154° | 0.56 |
| 5 | C1-C2-C3-C4 0°; C2-C3-C4-N5 -180°; C3-C4-N5-C6 -68°; C4-N5-C7-C8 -149° | 0.62 |

**C=CCCN(C)/C=C\Cl**

| conformer | shape | relative energy (kcal/mol) |
| --- | --- | --- |
| 1 | C1-C2-C3-C4 -115°; C2-C3-C4-N5 -175°; C3-C4-N5-C6 -75°; C4-N5-C7-C8 17° | 0.00 |
| 2 | C1-C2-C3-C4 -114°; C2-C3-C4-N5 -61°; C3-C4-N5-C6 -66°; C4-N5-C7-C8 -159° | 0.63 |
| 3 | C1-C2-C3-C4 119°; C2-C3-C4-N5 -58°; C3-C4-N5-C6 -63°; C4-N5-C7-C8 -156° | 0.78 |
| 4 | C1-C2-C3-C4 121°; C2-C3-C4-N5 -56°; C3-C4-N5-C6 -62°; C4-N5-C7-C8 20° | 0.95 |
| 5 | C1-C2-C3-C4 -113°; C2-C3-C4-N5 -177°; C3-C4-N5-C6 98°; C4-N5-C7-C8 14° | 1.38 |

**CC(C)[C@]1(Cl)Cc2nn(C)cc2[C@H](C(N)=O)C1**

| conformer | shape | relative energy (kcal/mol) |
| --- | --- | --- |
| 1 | C1-C2-C4-Cl5 -60°; C12-C13-C14-N15 -20°; C13-C14-N15-H32 -176° | 0.00 |
| 2 | C1-C2-C4-Cl5 -168°; C12-C13-C14-N15 -19°; C13-C14-N15-H32 -174° | 0.16 |
| 3 | C1-C2-C4-Cl5 -168°; C12-C13-C14-N15 84°; C13-C14-N15-H32 174° | 0.48 |
| 4 | C1-C2-C4-Cl5 -60°; C12-C13-C14-N15 86°; C13-C14-N15-H32 175° | 0.53 |

**C=CN(C)CC**

| conformer | shape | relative energy (kcal/mol) |
| --- | --- | --- |
| 1 | C1-C2-N3-C4 8°; C2-N3-C5-C6 -76° | 0.00 |
| 2 | C1-C2-N3-C4 155°; C2-N3-C5-C6 76° | 0.95 |